Calculated positions (Å), relaxed molecules. Atoms in no particular order

Positions:
H1 -0.986 -0.027 -2.445
C2 0.834 -0.446 2.240
H3 -0.191 2.834 -1.694
C4 1.247 -0.926 3.472
H5 -0.252 -3.337 0.863
C6 0.580 -3.155 2.824
C7 0.285 -1.302 1.276
C8 -0.577 2.031 -2.312
C9 -0.599 0.773 -1.823
C10 0.169 -2.659 1.593
H11 1.668 -0.262 4.212
H12 0.255 1.223 0.107
Cl13 -1.585 4.024 -5.684
C14 -1.047 2.370 -3.634
C15 -0.133 0.418 -0.506
C16 -1.023 3.621 -4.107
H17 -0.654 4.466 -3.547
C18 1.116 -2.281 3.757
Cl19 1.628 -2.881 5.296
H20 -1.434 1.574 -4.259
C21 -0.165 -0.845 -0.036
H22 -0.562 -1.617 -0.687
H23 0.942 0.609 2.032
H24 0.484 -4.205 3.059

SMILES: Cl/C=C/C=C/C=C/c1ccc(Cl)cc1

Positions:
H1 -1.544 -2.003 -1.278
H2 -0.721 1.102 1.484
O3 -0.940 0.230 -0.371
O4 -0.687 -1.029 0.329
F5 1.594 2.156 1.259
C6 -0.375 1.214 0.456
H7 -0.491 -2.941 -0.189
H8 1.563 0.233 0.725
C9 1.134 1.186 0.424
C10 -0.619 -1.991 -0.704
H11 0.228 -1.798 -1.362
F12 1.577 1.475 -0.823
H13 -0.718 2.165 0.051

SMILES: COOCC(F)F

Positions:
H1 -2.847 1.745 -0.289
H2 -2.032 1.181 -1.771
H3 0.853 0.012 1.952
O4 2.085 1.515 -1.815
S5 -1.693 -0.212 0.104
C6 -0.159 -0.830 -0.586
H7 -0.092 -1.851 -0.202
H8 -0.294 -0.885 -1.665
O9 -1.471 0.042 1.500
O10 -2.736 -1.098 -0.314
C11 1.626 -0.168 1.205
C12 1.600 0.792 -1.049
N13 2.557 -2.599 1.519
C14 2.161 -1.520 1.399
C15 -1.925 1.343 -0.701
H16 -1.091 2.001 -0.474
H17 2.426 0.553 1.367
C18 1.033 -0.020 -0.179

SMILES: CS(=O)(=O)CC(=C=O)CC#N

Positions:
O1 2.165 -1.519 0.172
C2 0.037 -0.278 0.154
H3 1.932 -1.682 1.091
H4 -0.673 0.684 -1.637
C5 2.565 1.803 2.301
C6 0.964 -1.271 -0.539
H7 1.272 -0.864 -1.505
C8 1.576 0.729 1.938
H9 1.527 1.278 -0.118
H10 -1.415 -1.659 -1.902
C11 0.821 0.933 0.643
H12 -1.719 0.881 -0.246
H13 2.150 2.793 2.116
H14 -3.799 0.197 -1.425
H15 2.864 1.701 3.340
H16 3.440 1.691 1.660
H17 -0.399 -0.767 1.031
C18 -1.988 -0.978 -1.270
C19 -1.096 0.154 -0.776
H20 0.434 -2.208 -0.729
H21 -2.330 -1.564 -0.413
H22 -2.863 0.124 -2.914
C23 -3.186 -0.454 -2.049
H24 0.144 1.775 0.824
H25 -3.817 -1.266 -2.406
O26 1.394 -0.234 2.656

SMILES: CCC[C@@H](CO)CC(C)=O

Positions:
S1 -0.189 -0.778 -2.274
C2 -2.108 0.372 -0.691
H3 -1.319 2.143 1.200
H4 -0.575 -0.645 4.368
H5 1.558 -0.589 -3.835
C6 -0.909 0.866 2.877
H7 2.638 -1.518 -1.782
C8 2.420 0.242 -0.557
C9 -0.855 0.667 -1.492
H10 1.256 0.936 -2.986
H11 -2.633 -0.481 -1.118
C12 -1.317 1.129 1.576
C13 -1.283 -1.484 2.523
H14 -0.605 1.681 3.519
H15 3.468 -0.107 -2.404
C16 2.551 -0.439 -1.912
C17 1.395 -0.137 -2.859
C18 -1.690 -1.220 1.219
H19 2.337 1.321 -0.670
H20 -1.271 -2.502 2.886
H21 -1.987 -2.033 0.570
C22 -0.892 -0.441 3.355
H23 1.533 -0.106 -0.026
H24 3.287 0.026 0.066
H25 -2.745 1.254 -0.751
C26 -1.714 0.087 0.738
O27 -0.347 1.760 -1.545

SMILES: CCCSC(=O)Cc1ccccc1

Positions:
H1 -2.747 0.626 -0.661
H2 0.553 1.399 0.877
C3 1.840 -1.817 -0.574
H4 -3.075 -0.542 0.626
O5 2.516 0.421 0.621
C6 -2.554 0.380 0.381
C7 0.574 -1.186 1.715
O8 1.417 1.217 -1.692
O9 -0.847 1.533 -2.253
B10 0.134 1.379 -1.312
S11 2.163 -0.992 0.995
H12 -0.483 1.496 -3.140
H13 0.626 -1.945 2.482
H14 0.994 -1.353 -1.075
C15 -0.684 -0.774 1.377
H16 1.636 -2.863 -0.363
H17 2.738 -1.715 -1.178
N18 -1.127 0.212 0.581
H19 -0.918 2.261 0.425
H20 -2.937 1.191 1.006
H21 1.981 1.024 -0.910
C22 -0.311 1.374 0.216
H23 -1.488 -1.326 1.855

SMILES: CN(/C=C\[S@@](C)=O)CB(O)O

Positions:
H1 -0.555 1.014 1.057
C2 -1.792 -2.656 0.163
C3 1.825 1.923 0.877
H4 1.974 2.142 -1.307
C5 -1.794 -0.641 -1.651
H6 -1.722 1.714 -0.074
N7 0.134 1.466 -0.931
O8 1.760 -0.487 1.275
H9 3.406 0.499 0.483
C10 2.601 0.650 1.208
H11 -2.580 -2.166 -2.940
C12 -1.341 -1.400 0.558
H13 -0.981 -1.243 1.567
H14 3.054 0.743 2.193
H15 2.508 2.773 0.935
H16 -1.799 0.128 -2.410
H17 1.046 2.069 1.621
C18 1.274 1.856 -0.522
H19 -1.795 -3.478 0.867
C20 -1.345 -0.360 -0.363
C21 -0.881 1.023 0.017
C22 -2.224 -1.927 -1.946
N23 -2.231 -2.934 -1.065
H24 1.461 -0.705 0.388

SMILES: OCC/C=N\Cc1ccncc1

Positions:
H1 1.710 -0.224 -3.244
C2 0.389 -1.908 1.272
H3 -0.026 -0.098 -2.573
C4 0.992 0.290 -2.616
C5 0.603 1.773 0.311
C6 -0.987 -2.091 1.288
C7 0.418 1.990 -1.176
H8 0.062 2.564 0.827
O9 -0.441 2.694 -1.649
C10 -1.851 -1.041 1.002
C11 -1.324 0.207 0.700
C12 0.055 0.417 0.683
N13 1.365 1.314 -1.967
H14 -2.919 -1.204 1.022
H15 1.662 1.834 0.560
H16 1.045 -2.736 1.500
Cl17 -1.635 -3.649 1.669
C18 0.901 -0.652 0.966
H19 1.972 -0.504 0.952
H20 -1.991 1.028 0.472

SMILES: C=NC(=O)Cc1ccc(Cl)cc1